Conformers (calculated, gas phase, atoms numbered as in the SMILES, hydrogens last, from a machine-learned potential, ±0.004 eV)

Cc1ccc([C@@H](O)CC(=O)C[C@H]2CO2)cc1

conformer: shape | energy above the lowest (eV)
- 1: C4-C5-C6-O7 168°; C5-C6-O7-H23 -177°; C5-C6-C8-C9 177°; C6-C8-C9-O10 12°; C8-C9-C11-C12 87°; hydrogen bond O7-H···O10 2.06 Å | 0.000
- 2: C4-C5-C6-O7 164°; C5-C6-O7-H23 -176°; C5-C6-C8-C9 177°; C6-C8-C9-O10 10°; C8-C9-C11-C12 87°; hydrogen bond O7-H···O10 2.07 Å | 0.000
- 3: C4-C5-C6-O7 -21°; C5-C6-O7-H23 -174°; C5-C6-C8-C9 179°; C6-C8-C9-O10 2°; C8-C9-C11-C12 145°; hydrogen bond O7-H···O10 2.10 Å | 0.031
- 4: C4-C5-C6-O7 141°; C5-C6-O7-H23 -54°; C5-C6-C8-C9 62°; C6-C8-C9-O10 52°; C8-C9-C11-C12 58° | 0.047
- 5: C4-C5-C6-O7 140°; C5-C6-O7-H23 -54°; C5-C6-C8-C9 61°; C6-C8-C9-O10 52°; C8-C9-C11-C12 58° | 0.050

Cc1ccc([C@@H](O)CC(=O)CCC#N)cc1

- 1: C4-C5-C6-O7 157°; C5-C6-O7-H23 87°; C5-C6-C8-C9 -61°; C6-C8-C9-O10 -68°; C8-C9-C11-C12 -176°; hydrogen bond O7-H···O10 2.05 Å | 0.000
- 2: C4-C5-C6-O7 -22°; C5-C6-O7-H23 -175°; C5-C6-C8-C9 177°; C6-C8-C9-O10 9°; C8-C9-C11-C12 -174°; hydrogen bond O7-H···O10 2.08 Å | 0.003
- 3: C4-C5-C6-O7 138°; C5-C6-O7-H23 -55°; C5-C6-C8-C9 178°; C6-C8-C9-O10 -74°; C8-C9-C11-C12 -174° | 0.018
- 4: C4-C5-C6-O7 -21°; C5-C6-O7-H23 87°; C5-C6-C8-C9 -59°; C6-C8-C9-O10 -64°; C8-C9-C11-C12 180°; hydrogen bond O7-H···O10 2.02 Å | 0.027
- 5: C4-C5-C6-O7 -42°; C5-C6-O7-H23 -53°; C5-C6-C8-C9 67°; C6-C8-C9-O10 30°; C8-C9-C11-C12 -174° | 0.047

Cc1ccc([C@@H](O)CC(=O)CCl)cc1

- 1: C4-C5-C6-O7 -17°; C5-C6-O7-H21 88°; C5-C6-C8-C9 -60°; C6-C8-C9-O10 -65°; C8-C9-C11-Cl12 55°; hydrogen bond O7-H···O10 2.03 Å | 0.000
- 2: C4-C5-C6-O7 159°; C5-C6-O7-H21 -172°; C5-C6-C8-C9 180°; C6-C8-C9-O10 -2°; C8-C9-C11-Cl12 34°; hydrogen bond O7-H···O10 2.14 Å | 0.002
- 3: C4-C5-C6-O7 157°; C5-C6-O7-H21 -177°; C5-C6-C8-C9 178°; C6-C8-C9-O10 12°; C8-C9-C11-Cl12 67°; hydrogen bond O7-H···O10 2.07 Å | 0.006
- 4: C4-C5-C6-O7 158°; C5-C6-O7-H21 -176°; C5-C6-C8-C9 177°; C6-C8-C9-O10 11°; C8-C9-C11-Cl12 -175°; hydrogen bond O7-H···O10 2.08 Å | 0.031
- 5: C4-C5-C6-O7 142°; C5-C6-O7-H21 -56°; C5-C6-C8-C9 59°; C6-C8-C9-O10 69°; C8-C9-C11-Cl12 -59° | 0.034

Cc1ccc([C@@H](O)CC(=O)C[Si](C)(C)C)cc1

- 1: C4-C5-C6-O7 159°; C5-C6-O7-H24 179°; C5-C6-C8-C9 177°; C6-C8-C9-O10 16°; C8-C9-C11-Si12 99°; hydrogen bond O7-H···O10 2.00 Å | 0.000
- 2: C4-C5-C6-O7 157°; C5-C6-O7-H24 179°; C5-C6-C8-C9 176°; C6-C8-C9-O10 17°; C8-C9-C11-Si12 96°; hydrogen bond O7-H···O10 2.01 Å | 0.001
- 3: C4-C5-C6-O7 144°; C5-C6-O7-H24 -55°; C5-C6-C8-C9 70°; C6-C8-C9-O10 22°; C8-C9-C11-Si12 92° | 0.026
- 4: C4-C5-C6-O7 -21°; C5-C6-O7-H24 90°; C5-C6-C8-C9 -60°; C6-C8-C9-O10 -67°; C8-C9-C11-Si12 91°; hydrogen bond O7-H···O10 1.99 Å | 0.058

Cc1ccc(CC(=O)C[C@@H](O)CN)cc1

- 1: C4-C5-C6-C7 114°; C5-C6-C7-O8 100°; C6-C7-C9-C10 165°; C7-C9-C10-O11 60°; C9-C10-O11-H26 -57°; hydrogen bond O11-H···O8 2.01 Å | 0.000
- 2: C4-C5-C6-C7 116°; C5-C6-C7-O8 100°; C6-C7-C9-C10 165°; C7-C9-C10-O11 61°; C9-C10-O11-H26 -61°; hydrogen bond O11-H···O8 2.06 Å | 0.021
- 3: C4-C5-C6-C7 -63°; C5-C6-C7-O8 100°; C6-C7-C9-C10 165°; C7-C9-C10-O11 62°; C9-C10-O11-H26 -61°; hydrogen bond O11-H···O8 2.05 Å | 0.021
- 4: C4-C5-C6-C7 112°; C5-C6-C7-O8 118°; C6-C7-C9-C10 -95°; C7-C9-C10-O11 63°; C9-C10-O11-H26 162°; hydrogen bond O11-H···N13 2.16 Å | 0.034
- 5: C4-C5-C6-C7 100°; C5-C6-C7-O8 4°; C6-C7-C9-C10 176°; C7-C9-C10-O11 59°; C9-C10-O11-H26 -61°; hydrogen bond O11-H···O8 2.05 Å | 0.065

N#C[C@@H](O)CC(=O)C[C@@H]1CO1

- 1: C2-C3-O4-H13 67°; C2-C3-C5-C6 -63°; C3-C5-C6-O7 -21°; C5-C6-C8-C9 -71°; C6-C8-C9-C10 149°; hydrogen bond O4-H···O7 2.01 Å | 0.000
- 2: C2-C3-O4-H13 67°; C2-C3-C5-C6 -65°; C3-C5-C6-O7 -17°; C5-C6-C8-C9 -72°; C6-C8-C9-C10 148°; hydrogen bond O4-H···O7 2.02 Å | 0.000
- 3: C2-C3-O4-H13 66°; C2-C3-C5-C6 -67°; C3-C5-C6-O7 -12°; C5-C6-C8-C9 93°; C6-C8-C9-C10 34°; hydrogen bond O4-H···O7 2.03 Å | 0.027
- 4: C2-C3-O4-H13 66°; C2-C3-C5-C6 -65°; C3-C5-C6-O7 -17°; C5-C6-C8-C9 172°; C6-C8-C9-C10 -93°; hydrogen bond O4-H···O7 2.02 Å | 0.041
- 5: C2-C3-O4-H13 67°; C2-C3-C5-C6 -66°; C3-C5-C6-O7 -15°; C5-C6-C8-C9 31°; C6-C8-C9-C10 130°; hydrogen bond O4-H···O7 2.01 Å | 0.052